Enthalpies of homolysis (calculated, gas phase, 298.15 K, from a machine-learned potential, ±1.9 kJ/mol)

CSC1COC1=O

bond,radicals formed,enthalpy of homolysis (kJ/mol)
C-S,C[S] + O=C1[CH]CO1,302.3
C-S,[CH3] (methyl radical) + O=C1OCC1[S],315.5
C-H,CS[C]1COC1=O + [H] (hydrogen atom),368.7
C-H,[CH2]SC1COC1=O + [H] (hydrogen atom),397.4
C-H,CSC1[CH]OC1=O + [H] (hydrogen atom),423.1

C[Si](C)(C)C1COC1=O

bond,radicals formed,enthalpy of homolysis (kJ/mol)
C-Si,[CH3] (methyl radical) + C[Si](C)C1COC1=O,388.7
C-Si,C[Si](C)C + O=C1[CH]CO1,389.9
C-H,C[Si](C)(C)[C]1COC1=O + [H] (hydrogen atom),406.2
C-H,C[Si](C)(C)C1[CH]OC1=O + [H] (hydrogen atom),419.4
C-H,[CH2][Si](C)(C)C1COC1=O + [H] (hydrogen atom),424.1